# Bonds broken and formed, computed (isolated molecules, 298.15 K, bond dissociation enthalpies in kJ/mol, from a machine-learned potential, ±2 kJ/mol)

NC(CCCO)B(O)O + Cl (hydrogen chloride) → NCl + OCCCCB(O)O: ΔH 106 kJ/mol
  broken: N-C in NC(CCCO)B(O)O 335, Cl-H in Cl (hydrogen chloride) 431
  formed: N-Cl in NCl 256, C-H in OCCCCB(O)O 404